Conformers of CCc1ccc(C(=O)O[C@@]2(C)C[C@@H](Cl)[C@H]2S(N)(=O)=O)cc1 (calculated, gas phase, atoms numbered as in the SMILES, hydrogens last, from a machine-learned potential, ±0.4 kJ/mol)

conformer: shape, relative energy (kJ/mol)
- 1: C1-C2-C3-C4 -81°; C5-C6-C7-O8 5°; C6-C7-O9-C10 -176°; C7-O9-C10-C11 -80°; C13-C15-S16-N17 -73°, 0.00
- 2: C1-C2-C3-C4 -89°; C5-C6-C7-O8 -175°; C6-C7-O9-C10 -177°; C7-O9-C10-C11 -79°; C13-C15-S16-N17 -73°, 0.03
- 3: C1-C2-C3-C4 -98°; C5-C6-C7-O8 4°; C6-C7-O9-C10 -175°; C7-O9-C10-C11 -80°; C13-C15-S16-N17 -73°, 0.05
- 4: C1-C2-C3-C4 -96°; C5-C6-C7-O8 -2°; C6-C7-O9-C10 -175°; C7-O9-C10-C11 -80°; C13-C15-S16-N17 51°, 2.39
- 5: C1-C2-C3-C4 175°; C5-C6-C7-O8 4°; C6-C7-O9-C10 -176°; C7-O9-C10-C11 -80°; C13-C15-S16-N17 -73°, 3.28